# Conformers (computed, isolated molecules, atoms numbered as in the SMILES, hydrogens last, ±0.1 kcal/mol)

## CCOc1ccc(Cl)cc1[C@@H](C)[C@H](N(C)C)[Si](C)(C)CS(C)(=O)=O

conformer: shape | energy above the lowest (kcal/mol)
1: C1-C2-O3-C4 172°; C2-O3-C4-C5 8°; C9-C10-C11-C12 116°; C10-C11-C13-N14 -168°; C11-C13-N14-C15 151° | 0.00
2: C1-C2-O3-C4 178°; C2-O3-C4-C5 2°; C9-C10-C11-C12 114°; C10-C11-C13-N14 177°; C11-C13-N14-C15 -46° | 3.40
3: C1-C2-O3-C4 -168°; C2-O3-C4-C5 -12°; C9-C10-C11-C12 -19°; C10-C11-C13-N14 -57°; C11-C13-N14-C15 -53° | 5.07
4: C1-C2-O3-C4 -78°; C2-O3-C4-C5 -4°; C9-C10-C11-C12 115°; C10-C11-C13-N14 175°; C11-C13-N14-C15 89° | 6.26
5: C1-C2-O3-C4 180°; C2-O3-C4-C5 0°; C9-C10-C11-C12 -24°; C10-C11-C13-N14 -51°; C11-C13-N14-C15 -55° | 6.86

## CC(=O)c1cc([C@@H](O)[C@@H]2CNCS2)ccn1

1: C1-C2-C4-C5 -178°; C5-C6-C7-O8 169°; C6-C7-O8-H22 172°; C6-C7-C9-C10 -58° | 0.00
2: C1-C2-C4-C5 179°; C5-C6-C7-O8 -13°; C6-C7-O8-H22 -180°; C6-C7-C9-C10 -62° | 0.14
3: C1-C2-C4-C5 -177°; C5-C6-C7-O8 143°; C6-C7-O8-H22 79°; C6-C7-C9-C10 45° | 1.59
4: C1-C2-C4-C5 177°; C5-C6-C7-O8 136°; C6-C7-O8-H22 -54°; C6-C7-C9-C10 175° | 2.14
5: C1-C2-C4-C5 -180°; C5-C6-C7-O8 -41°; C6-C7-O8-H22 -49°; C6-C7-C9-C10 177° | 2.22

## CC(=O)c1cc([C@@H](O)[C@H]2CNCS2)ccn1

1: C1-C2-C4-C5 -180°; C5-C6-C7-O8 172°; C6-C7-O8-H22 81°; C6-C7-C9-C10 169° | 0.00
2: C1-C2-C4-C5 -180°; C5-C6-C7-O8 141°; C6-C7-O8-H22 176°; C6-C7-C9-C10 73° | 0.38
3: C1-C2-C4-C5 -180°; C5-C6-C7-O8 -19°; C6-C7-O8-H22 79°; C6-C7-C9-C10 169° | 0.77
4: C1-C2-C4-C5 176°; C5-C6-C7-O8 -47°; C6-C7-O8-H22 175°; C6-C7-C9-C10 73° | 1.28
5: C1-C2-C4-C5 -179°; C5-C6-C7-O8 157°; C6-C7-O8-H22 -177°; C6-C7-C9-C10 -49° | 1.57

## N[C@@H]1O[C@@H]1CO

1: H7-N1-C2-O3 44°; O3-C4-C5-O6 -29°; C4-C5-O6-H13 41°; hydrogen bond N1-H···O6 2.14 Å; hydrogen bond O6-H···O3 2.19 Å | 0.00
2: H7-N1-C2-O3 36°; O3-C4-C5-O6 68°; C4-C5-O6-H13 -53° | 2.41
3: H7-N1-C2-O3 -158°; O3-C4-C5-O6 -34°; C4-C5-O6-H13 42°; hydrogen bond N1-H···O6 2.18 Å; hydrogen bond O6-H···O3 2.22 Å | 2.55
4: H7-N1-C2-O3 -93°; O3-C4-C5-O6 -147°; C4-C5-O6-H13 59° | 2.76

## CCN1CCN(C(=O)OC)CC1

1: C1-C2-N3-C4 170°; C5-N6-C7-O8 10°; N6-C7-O9-C10 -177° | 0.00
2: C1-C2-N3-C4 170°; C5-N6-C7-O8 -169°; N6-C7-O9-C10 177° | 0.00
3: C1-C2-N3-C4 67°; C5-N6-C7-O8 167°; N6-C7-O9-C10 -178° | 0.17
4: C1-C2-N3-C4 63°; C5-N6-C7-O8 -10°; N6-C7-O9-C10 177° | 1.14
5: C1-C2-N3-C4 68°; C5-N6-C7-O8 -10°; N6-C7-O9-C10 177° | 3.48

## COC(=O)C1=C[C@@H]1N

1: C1-O2-C3-O4 0°; O2-C3-C5-C6 -25°; C6-C7-N8-H14 -159° | 0.00
2: C1-O2-C3-O4 1°; O2-C3-C5-C6 161°; C6-C7-N8-H14 -158° | 0.05
3: C1-O2-C3-O4 0°; O2-C3-C5-C6 -4°; C6-C7-N8-H14 101° | 0.26
4: C1-O2-C3-O4 1°; O2-C3-C5-C6 171°; C6-C7-N8-H14 99° | 0.37
5: C1-O2-C3-O4 0°; O2-C3-C5-C6 -2°; C6-C7-N8-H14 92° | 0.92